Bond dissociation enthalpies, calculated (gas phase, 298.15 K, some bonds left out, ±0.02 eV)

**CN1CCCCC1Cl**

| bond | radicals formed | bond dissociation enthalpy (eV) |
| --- | --- | --- |
| C-N | [CH3] + ClC1CCCC[N]1 | 3.701 |
| C-Cl | CN1[CH]CCCC1 + [Cl] | 3.631 |
| C-H | [CH2]N1CCCCC1Cl + [H] | 4.104 |
| C-H | CN1[CH]CCCC1Cl + [H] | 4.060 |
| C-H | CN1C[CH]CCC1Cl + [H] | 4.338 |
| C-H | CN1CC[CH]CC1Cl + [H] | 4.336 |
| C-H | CN1CCCC[C]1Cl + [H] | 4.197 |

**CCOC1CCCCCC(S(=O)(=O)Nc2nnsn2)C1**

| bond | radicals formed | bond dissociation enthalpy (eV) |
| --- | --- | --- |
| C-C | [CH3] + [CH2]OC1CCCCCC(S(=O)(=O)Nc2nnsn2)C1 | 3.787 |
| C-O | [CH2]C + [O]C1CCCCCC(S(=O)(=O)Nc2nnsn2)C1 | 3.759 |
| C-O | CC[O] + O=S(=O)(Nc1nnsn1)C1C[CH]CCCCC1 | 3.669 |
| C-S | CCOC1C[CH]CCCCC1 + O=[S](=O)Nc1nnsn1 | 3.330 |
| N-S | CCOC1CCCCCC([S](=O)=O)C1 + [NH]c1nnsn1 | 2.786 |
| C-N | CCOC1CCCCCC(S([NH])(=O)=O)C1 + [c]1nnsn1 | 4.745 |
| C-H | [CH2]COC1CCCCCC(S(=O)(=O)Nc2nnsn2)C1 + [H] | 4.460 |
| C-H | C[CH]OC1CCCCCC(S(=O)(=O)Nc2nnsn2)C1 + [H] | 4.083 |
| C-H | CCO[C]1CCCCCC(S(=O)(=O)Nc2nnsn2)C1 + [H] | 3.966 |
| C-H | CCOC1[CH]CCCCC(S(=O)(=O)Nc2nnsn2)C1 + [H] | 4.103 |
| C-H | CCOC1C[CH]CCCC(S(=O)(=O)Nc2nnsn2)C1 + [H] | 4.139 |
| C-H | CCOC1CC[CH]CCC(S(=O)(=O)Nc2nnsn2)C1 + [H] | 4.082 |
| C-H | CCOC1CCC[CH]CC(S(=O)(=O)Nc2nnsn2)C1 + [H] | 4.181 |
| C-H | CCOC1CCCC[CH]C(S(=O)(=O)Nc2nnsn2)C1 + [H] | 4.133 |
| C-H | CCOC1CCCCC[C](S(=O)(=O)Nc2nnsn2)C1 + [H] | 3.922 |
| N-H | CCOC1CCCCCC(S(=O)(=O)[N]c2nnsn2)C1 + [H] | 4.428 |
| C-H | CCOC1[CH]C(S(=O)(=O)Nc2nnsn2)CCCCC1 + [H] | 4.149 |

**CS(=O)(=O)C=CC=NC(F)(F)F**

| bond | radicals formed | bond dissociation enthalpy (eV) |
| --- | --- | --- |
| C-S | [CH3] + O=[S](=O)C=CC=NC(F)(F)F | 3.151 |
| C-S | C[S](=O)=O + [CH]=CC=NC(F)(F)F | 3.435 |
| C-C | [CH]=CS(C)(=O)=O + [CH]=NC(F)(F)F | 4.603 |
| C-N | CS(=O)(=O)C=CC=[N] + F[C](F)F | 3.821 |
| C-F | CS(=O)(=O)C=CC=N[C](F)F + [F] | 4.575 |
| C-H | [CH2]S(=O)(=O)C=CC=NC(F)(F)F + [H] | 4.520 |
| C-H | CS(=O)(=O)[C]=CC=NC(F)(F)F + [H] | 4.859 |
| C-H | CS(=O)(=O)C=[C]C=NC(F)(F)F + [H] | 4.616 |
| C-H | CS(=O)(=O)C=C[C]=NC(F)(F)F + [H] | 4.204 |

**C=CCCCSC**

| bond | radicals formed | bond dissociation enthalpy (eV) |
| --- | --- | --- |
| C-C | [CH]=C + [CH2]CCSC | 4.349 |
| C-C | [CH2]C=C + [CH2]CSC | 3.197 |
| C-C | [CH2]CC=C + [CH2]SC | 3.546 |
| C-S | [CH2]CCC=C + C[S] | 3.161 |
| C-S | C=CCCC[S] + [CH3] | 3.153 |
| C-H | [CH]=CCCCSC + [H] | 4.823 |
| C-H | C=[C]CCCSC + [H] | 4.666 |
| C-H | C=C[CH]CCSC + [H] | 3.715 |
| C-H | C=CC[CH]CSC + [H] | 4.230 |
| C-H | C=CCC[CH]SC + [H] | 4.019 |
| C-H | [CH2]SCCCC=C + [H] | 4.054 |

**CCCCP(C)(C)=O**

| bond | radicals formed | bond dissociation enthalpy (eV) |
| --- | --- | --- |
| C-C | [CH3] + [CH2]CCP(C)(C)=O | 3.889 |
| C-C | [CH2]C + [CH2]CP(C)(C)=O | 3.808 |
| C-C | [CH2]CC + [CH2]P(C)(C)=O | 3.874 |
| C-P | [CH2]CCC + C[P](C)=O | 3.682 |
| C-P | CCCC[P](C)=O + [CH3] | 3.739 |
| C-H | [CH2]CCCP(C)(C)=O + [H] | 4.405 |
| C-H | C[CH]CCP(C)(C)=O + [H] | 4.285 |
| C-H | CC[CH]CP(C)(C)=O + [H] | 4.219 |
| C-H | CCC[CH]P(C)(C)=O + [H] | 4.269 |
| C-H | [CH2]P(C)(=O)CCCC + [H] | 4.465 |

**CS(=O)(=O)CS(=O)(=O)NCC#N**

| bond | radicals formed | bond dissociation enthalpy (eV) |
| --- | --- | --- |
| C-S | [CH3] + N#CCNS(=O)(=O)C[S](=O)=O | 3.278 |
| C-S | C[S](=O)=O + [CH2]S(=O)(=O)NCC#N | 3.126 |
| C-S | [CH2]S(C)(=O)=O + N#CCN[S](=O)=O | 3.326 |
| N-S | CS(=O)(=O)C[S](=O)=O + N#CC[NH] | 3.428 |
| C-N | CS(=O)(=O)CS([NH])(=O)=O + [CH2]C#N | 3.541 |
| C-C | [CH2]NS(=O)(=O)CS(C)(=O)=O + [C]#N | 4.843 |
| C-H | [CH2]S(=O)(=O)CS(=O)(=O)NCC#N + [H] | 4.551 |
| C-H | CS(=O)(=O)[CH]S(=O)(=O)NCC#N + [H] | 4.499 |
| N-H | CS(=O)(=O)CS(=O)(=O)[N]CC#N + [H] | 4.691 |
| C-H | CS(=O)(=O)CS(=O)(=O)N[CH]C#N + [H] | 3.843 |

**O=[N+]([O-])C=CF**

| bond | radicals formed | bond dissociation enthalpy (eV) |
| --- | --- | --- |
| C-F | [CH]=C[N+](=O)[O-] + [F] | 5.332 |
| C-H | O=[N+]([O-])[C]=CF + [H] | 5.173 |
| C-H | O=[N+]([O-])C=[C]F + [H] | 5.006 |
| C-N | O=[N+][O-] + [CH]=CF | 3.076 |